Proton affinities (computed, isolated molecules, 298.15 K, ±0.4 kcal/mol):

**CC=NO**

ion formed: atom | proton affinity (kcal/mol)
- CC=[NH+]O: N | 202.0
- CC=N[OH2+]: O | 179.2

**COC(=O)C=NO**

- COC(=O)C=[NH+]O: N | 200.7
- COC(=[OH+])C=NO: O | 199.7
- C[OH+]C(=O)C=NO: O | 180.0

**COCC=NO**

- COCC=[NH+]O: N | 208.4
- C[OH+]CC=NO: O | 196.4

**COc1ccc(C=NO)cc1**

- COc1ccc(C=[NH+]O)cc1: N | 215.3
- COc1ccc(C=N[OH2+])cc1: O | 186.8
- C[OH+]c1ccc(C=NO)cc1: O | 186.2

**CP(C)C=NO**

- C[PH+](C)C=NO: P | 221.2
- CP(C)C=[NH+]O: N | 207.8

**Cc1ccc(C=NO)cc1**

- Cc1ccc(C=[NH+]O)cc1: N | 211.3
- Cc1ccc(C=N[OH2+])cc1: O | 184.3

**N#CC=NO**

- [NH+]#CC=NO: N | 182.1
- N#CC=[NH+]O: N | 177.4
- N#CC=N[OH2+]: O | 156.5

**N#CCC=NO**

- [NH+]#CCC=NO: N | 187.9
- N#CCC=N[OH2+]: O | 171.0